## Geometry, calculated (gas phase, Å, at the energy minimum)

39
C11H17N7O3S
N 0.80 -1.74 -2.31
O -0.22 0.20 1.24
C -3.42 1.89 1.52
H -1.93 -1.48 0.76
C 2.58 0.63 1.00
N -2.58 0.89 -0.57
C 1.74 -1.39 -3.24
H 2.92 0.82 -1.23
H -1.76 0.55 -1.05
N 1.44 -1.35 -4.54
C 0.58 -0.67 1.89
H 2.91 -1.50 -0.54
N 2.62 -1.01 -5.04
H 3.65 0.60 1.13
H -2.39 3.21 2.90
C -2.91 2.25 2.91
H -3.70 2.28 3.65
O -0.07 -2.22 -0.31
C 0.84 -1.70 -0.93
N 3.04 -1.08 -2.99
O 0.26 -1.24 2.90
H -3.86 2.74 1.01
C 1.98 -0.99 -0.27
C -1.61 0.28 1.68
C -2.23 1.35 0.76
H -1.48 2.14 0.66
H 2.52 -1.46 1.85
N 3.58 -0.84 -4.16
H -0.03 -2.18 -2.68
H -4.18 1.10 1.59
S -1.73 0.93 3.37
N -2.29 -0.97 1.56
C 2.18 0.53 -0.49
C 1.94 -0.76 1.26
H -2.11 -1.54 2.38
H 2.77 -0.88 -6.03
H 1.23 1.04 -0.69
H -3.22 0.10 -0.48
H 2.16 1.46 1.57
SMILES: N[C@H]1CCS[C@]1(N)OC(=O)[C@@H]1CC[C@@H]1C(=O)Nc1nn[nH]n1

38
C10H20N2O2S4
H 0.58 1.14 -2.78
H -2.67 0.41 -0.46
S -2.59 -1.87 -0.81
O -1.65 -2.27 0.20
N -2.19 -2.70 -2.18
H 1.70 -0.41 3.93
O -4.00 -1.97 -0.60
S -1.10 2.73 -2.16
H 1.83 -2.21 2.53
S 1.76 0.24 -0.30
H -0.36 -0.28 0.60
C -0.41 1.83 0.37
H 0.33 -1.59 1.90
H 3.90 -0.70 1.31
H 3.95 -1.49 -0.11
C 1.53 -0.11 2.90
C -0.49 1.08 -2.57
H -0.40 3.91 -0.24
H 1.69 -2.14 0.06
C -0.74 0.06 -1.47
H -0.10 3.11 2.06
H -1.53 -3.43 -1.97
C -0.05 0.44 -0.15
H -0.99 0.78 -3.49
H 0.93 2.95 -0.90
C -2.24 -0.19 -1.26
H -1.49 1.83 0.57
C 2.07 -1.31 0.66
H -2.82 0.00 -2.17
H -0.29 -0.88 -1.81
C 1.38 -1.35 2.02
N 3.50 -1.47 0.80
H -3.02 -3.06 -2.63
C -0.13 2.93 -0.65
S 0.09 0.99 3.03
H 1.37 2.31 1.51
C 0.30 2.17 1.68
H 2.39 0.50 2.60
SMILES: N[C@H]1CCSC[C@H]2CSC[C@H](CS(N)(=O)=O)[C@H]2S1

38
C10H20N2O2S4
O 3.85 -1.61 -0.30
H -2.47 -0.35 1.53
C 1.27 -1.28 -0.36
H 3.23 -3.43 1.26
H 1.68 -1.24 -3.11
H -1.38 -0.13 -0.29
H -0.26 -0.24 1.77
H 0.52 1.89 -1.51
C -1.16 0.70 -0.96
C -1.53 1.37 2.44
H -1.63 1.24 3.52
H -3.55 0.61 2.51
H 1.62 0.55 3.09
S -3.49 1.50 0.37
H -1.39 1.08 -3.07
C 0.33 1.03 -0.86
C -1.56 0.26 -2.37
H 1.07 0.39 -3.41
H 1.37 -0.94 0.67
C -2.73 0.67 1.79
O 2.52 -3.04 -1.84
H 2.29 0.33 -1.29
H -1.56 2.45 2.25
H -2.38 2.43 -1.46
H -2.62 0.01 -2.39
N 2.45 -3.45 0.61
C 1.29 -0.09 -1.32
H 0.69 1.75 3.68
C 0.98 -0.49 -2.76
S -0.67 -1.19 -2.96
H -1.43 2.63 0.00
C -2.02 1.91 -0.57
H 0.38 -1.90 -0.48
N 0.66 0.81 3.30
H 2.29 -4.37 0.23
S 0.81 1.70 0.78
C -0.15 0.80 2.09
S 2.67 -2.35 -0.60
SMILES: N[C@H]1CCSC[C@H]2CSC[C@H](CS(N)(=O)=O)[C@@H]2S1